Enthalpies of isomers of C14H12O (calculated, isolated molecules, 298.15 K, from a machine-learned potential, ±1 kJ/mol):

isomer: relative enthalpy (kJ/mol)
C1=C[C@@H]2C(=C1)C=C[C@H]2Oc1ccccc1: 0.0
C1=C[C@@H]2C(=C1)C=C[C@@H]2Oc1ccccc1: 8.5